Enthalpies of isomers (computed, isolated molecules, 298.15 K, ±1.3 kJ/mol)

C11H20N6O3S:

isomer: relative enthalpy (kJ/mol)
CC(=O)N[C@@H]1C[C@@H](S(N)(=O)=O)CN[C@@H]1Cc1ncc(N)[nH]1: 0
CC(=O)N[C@@H]1C[C@H](S(N)(=O)=O)CN[C@@H]1Cc1ncc(N)[nH]1: 1
CC(=O)N[C@@H]1C[C@H](S(N)(=O)=O)CN[C@H]1Cc1ncc(N)[nH]1: 2

C6H12O:

CC[C@@H]1C[C@H]1OC: 93
CC(C)(C)/C=C/O: 0
C[C@@H](O)CC1CC1: 39

C12H14O2:

O=C1CC[C@@H](O)C[C@H]1c1ccccc1: 3
O=C1CC[C@@H](O)C[C@@H]1c1ccccc1: 0